Distorted molecules: computed positions (Å) and forces (eV/Å, ±0.009); atoms in the order of the SMILES, hydrogens last

C=CCC[C@H](O)c1ccc(C(F)(F)F)cc1

Energy above the relaxed shape: 0.654 eV

atom x y z Fx Fy Fz
C1 -0.417 -4.508 -0.265 -2.744 -1.581 -3.500
C2 0.589 -3.788 0.055 3.396 2.292 1.318
C3 1.379 -2.896 -0.875 -0.688 0.997 1.398
C4 1.243 -1.390 -0.465 -0.867 -1.201 -0.409
C5 -0.158 -0.846 -0.668 -1.162 -1.373 1.224
O6 -0.456 -1.008 -2.030 -1.810 1.002 -1.084
C7 -0.278 0.553 -0.154 -0.246 1.655 0.574
C8 -0.687 0.811 1.219 1.162 -0.268 -3.633
C9 -0.738 2.093 1.672 -0.158 0.717 0.331
C10 -0.426 3.181 0.862 0.276 -1.100 -1.985
C11 -0.502 4.565 1.365 -1.743 -0.221 0.234
F12 0.197 4.653 2.475 0.471 0.651 0.822
F13 -0.090 5.471 0.499 0.232 0.286 -0.084
F14 -1.808 4.898 1.686 1.080 -0.178 -0.185
C15 -0.059 2.937 -0.469 0.159 0.545 -0.600
C16 0.025 1.650 -1.009 -0.429 -1.198 1.572
H17 -0.764 -4.541 -1.362 0.454 0.062 1.807
H18 -0.929 -5.137 0.410 -0.478 -0.479 0.636
H19 0.952 -3.773 1.096 -0.268 -0.059 -0.419
H20 2.428 -3.108 -0.796 0.543 -0.398 -0.105
H21 1.040 -3.019 -1.877 -0.130 -0.100 -0.803
H22 1.890 -0.798 -1.065 0.737 0.540 -0.598
H23 1.518 -1.238 0.557 0.237 -0.036 0.712
H24 -0.898 -1.494 -0.097 0.873 0.619 -0.268
H25 -1.389 -0.672 -2.198 1.865 -0.666 0.383
H26 -0.937 -0.038 1.777 -0.384 -0.845 1.068
H27 -1.065 2.284 2.661 -0.200 0.123 0.863
H28 0.171 3.765 -1.146 -0.107 -0.145 0.461
H29 0.309 1.426 -2.037 -0.068 0.361 0.266

C=C[C@H](N/C=C\C(=O)O)Oc1ccccc1

Energy above the relaxed shape: 0.150 eV

atom x y z Fx Fy Fz
C1 0.137 -3.829 -0.937 -0.010 0.014 0.029
C2 0.078 -3.096 0.171 -0.006 -0.026 -0.011
C3 0.353 -1.625 0.232 0.013 0.026 -0.009
N4 -0.751 -0.942 0.837 0.015 0.005 0.003
C5 -0.597 0.180 1.574 0.005 -0.029 -0.007
C6 -1.596 0.992 2.004 -0.007 0.033 0.021
C7 -2.967 0.739 1.641 -0.031 -0.004 -0.017
O8 -3.365 -0.182 0.943 -0.005 0.008 0.011
O9 -3.832 1.645 2.150 0.026 -0.010 0.001
O10 0.622 -1.165 -1.089 -0.011 -0.009 0.012
C11 1.086 0.133 -1.139 0.015 -0.029 0.005
C12 2.421 0.403 -0.856 -0.092 0.002 -0.018
C13 2.885 1.710 -0.933 -3.558 -0.705 -0.725
C14 2.020 2.740 -1.292 -0.066 -0.070 -0.018
C15 0.688 2.458 -1.578 0.000 0.014 0.002
C16 0.215 1.152 -1.499 0.018 0.021 0.001
H17 -0.085 -4.885 -0.906 0.004 -0.008 -0.002
H18 0.399 -3.386 -1.885 0.002 0.007 -0.011
H19 -0.192 -3.540 1.121 0.007 0.001 -0.002
H20 1.231 -1.427 0.858 -0.009 -0.005 -0.004
H21 -1.693 -1.136 0.518 -0.007 -0.008 -0.003
H22 0.427 0.410 1.843 0.006 0.009 0.001
H23 -1.366 1.846 2.617 0.000 -0.007 -0.004
H24 -4.705 1.371 1.844 -0.001 0.002 -0.005
H25 3.084 -0.411 -0.595 0.005 -0.003 -0.002
H26 3.841 1.906 -0.739 3.684 0.760 0.751
H27 2.384 3.755 -1.356 0.008 0.017 0.004
H28 0.013 3.254 -1.858 -0.001 -0.004 0.001
H29 -0.818 0.913 -1.707 -0.007 -0.004 -0.003